Conformers of C1CCS[C@@H]2CNCC[C@@H]2CC1 (calculated, gas phase, atoms numbered as in the SMILES, hydrogens last, ±0.4 kJ/mol)

| conformer | shape | ΔE (kJ/mol) |
| --- | --- | --- |
| 1 | S4 on C5 axial; C11 on C10 equatorial | 0.00 |
| 2 | S4 on C5 axial; C11 on C10 equatorial | 8.08 |
| 3 | differs in other angles | 30.46 |